**Conformers, calculated (isolated molecules, atoms numbered as in the SMILES, hydrogens last, machine-learned potential, ±0.004 eV)**

c1ccc2c3c(ncc2c1)CCCCCC3

conformer: shape, relative energy (eV)
- 1: differs in other angles, 0.000
- 2: differs in other angles, 0.085

c1ccc2c3c(ncc2c1)CCSC3

- 1: differs in other angles, 0.000
- 2: differs in other angles, 0.057

c1ccc2cc(CC3CCC3)ccc2c1

- 1: C5-C6-C7-C8 99°; C6-C7-C8-C9 -173°, 0.000
- 2: C5-C6-C7-C8 91°; C6-C7-C8-C9 -55°, 0.024

c1ccc2cc(CCC3(OCc4cn[nH]n4)CCCC3)ncc2c1

- 1: C5-C6-C7-C8 -119°; C6-C7-C8-C9 163°; C7-C8-C9-O10 -63°; C8-C9-O10-C11 -63°; C9-O10-C11-C12 102°, 0.000
- 2: C5-C6-C7-C8 -109°; C6-C7-C8-C9 180°; C7-C8-C9-O10 -51°; C8-C9-O10-C11 -64°; C9-O10-C11-C12 169°, 0.055
- 3: C5-C6-C7-C8 65°; C6-C7-C8-C9 62°; C7-C8-C9-O10 40°; C8-C9-O10-C11 66°; C9-O10-C11-C12 -159°, 0.074
- 4: C5-C6-C7-C8 -112°; C6-C7-C8-C9 -162°; C7-C8-C9-O10 54°; C8-C9-O10-C11 58°; C9-O10-C11-C12 174°, 0.084
- 5: C5-C6-C7-C8 117°; C6-C7-C8-C9 -64°; C7-C8-C9-O10 -163°; C8-C9-O10-C11 -56°; C9-O10-C11-C12 -162°, 0.140

c1ccc2cc(CN[C@@H]3CCCCS3)ccc2c1

- 1: C5-C6-C7-N8 -121°; C6-C7-N8-C9 64°; C7-N8-C9-C10 -175°; N8 on C9 equatorial, 0.000
- 2: C5-C6-C7-N8 118°; C6-C7-N8-C9 -51°; C7-N8-C9-C10 -66°; N8 on C9 axial, 0.074
- 3: C5-C6-C7-N8 124°; C6-C7-N8-C9 -170°; C7-N8-C9-C10 -68°; N8 on C9 axial, 0.085
- 4: C5-C6-C7-N8 116°; C6-C7-N8-C9 -175°; C7-N8-C9-C10 -71°; N8 on C9 axial, 0.086
- 5: C5-C6-C7-N8 -75°; C6-C7-N8-C9 -56°; C7-N8-C9-C10 -71°; N8 on C9 axial, 0.109

c1ccc2cc(CNc3cncc4c3CCOC4)ncc2c1

- 1: C5-C6-C7-N8 151°; C6-C7-N8-C9 167°; C7-N8-C9-C10 18°; hydrogen bond N8-H···N19 2.16 Å, 0.000
- 2: C5-C6-C7-N8 -141°; C6-C7-N8-C9 -172°; C7-N8-C9-C10 -18°, 0.008
- 3: C5-C6-C7-N8 -124°; C6-C7-N8-C9 64°; C7-N8-C9-C10 25°, 0.010
- 4: C5-C6-C7-N8 -128°; C6-C7-N8-C9 63°; C7-N8-C9-C10 21°, 0.011
- 5: C5-C6-C7-N8 122°; C6-C7-N8-C9 -63°; C7-N8-C9-C10 -27°, 0.011